Isomers (computed, isolated molecules, 298.15 K)

**C10H13N3O2 (±0.2 kcal/mol)**

isomer,ΔH relative to the lowest isomer listed (kcal/mol)
C/N=C(/CCN)c1ccc([N+](=O)[O-])cc1,0.0
C/N=C(\CCN)c1ccc([N+](=O)[O-])cc1,0.5

**C8H10N2O (±0.5 kcal/mol)**

isomer,ΔH relative to the lowest isomer listed (kcal/mol)
CC(=O)Cc1ncccc1N,0.0
NCc1cc(N)cc(C=O)c1,7.0
CC(C)c1ncc(C=O)cn1,10.5
CN(C)c1cncc(C=O)c1,23.9
CC(=O)c1cccc(NN)c1,24.2
C=C/C=C(\CC#N)C(=O)CN,37.1
CCc1ncccc1/C=N/O,41.3
CNc1cccc(/C=N/O)c1,43.0
C/[N+]([O-])=C/c1ccc(N)cc1,45.1
CC#CCN(C=O)CCC#N,46.6
OCc1ccc(C2CC2)nn1,49.7
c1cc(N2CCCO2)ccn1,52.7

**C14H18N2 (±0.3 kcal/mol)**

isomer,ΔH relative to the lowest isomer listed (kcal/mol)
C=CC[C@H](C=C)N/C=C\c1ccc(N)cc1,0.0
C=CC[C@H](C=C)N/C=C/c1ccc(N)cc1,1.2

**C10H14N4O4 (±0.3 kcal/mol)**

isomer,ΔH relative to the lowest isomer listed (kcal/mol)
CC(=O)Nc1cc(CO[C@H]2C[C@@H](NO)O2)ncn1,0.0
CC(=O)Nc1cc(CO[C@H]2C[C@H](NO)O2)ncn1,1.9

**C6H9BrO (±0.18 kcal/mol)**

isomer,ΔH relative to the lowest isomer listed (kcal/mol)
C=C(C)CO/C=C\Br,0.0
C=C(C)CO/C=C/Br,0.6

**C8H13NO2 (±0.2 kcal/mol)**

isomer,ΔH relative to the lowest isomer listed (kcal/mol)
C=C[C@H](COC)N/C=C\C=O,0.0
C=C[C@H](COC)N/C=C/C=O,2.2

**C13H12FN (±0.7 kcal/mol)**

isomer,ΔH relative to the lowest isomer listed (kcal/mol)
F[C@H]1Cc2ccc3ccccc3c2CN1,0.0
Nc1ccc(-c2ccc(CF)cc2)cc1,8.5
NCc1ccc(-c2ccccc2)cc1F,11.4
NCc1cccc(-c2ccc(F)cc2)c1,12.1
NCc1ccc(-c2ccc(F)cc2)cc1,12.1
Cc1ccccc1/C(F)=C/c1cc[nH]c1,24.4

**C13H20O (±0.6 kcal/mol)**

isomer,ΔH relative to the lowest isomer listed (kcal/mol)
CC(C)(C)CCc1cccc(CO)c1,0.0
COc1cccc(CCC(C)(C)C)c1,6.1